Computed deprotonation enthalpies (gas phase, 298.15 K, ±1.9 kJ/mol)

NC(=O)C(O)C(=O)CF:

ion formed,atom,deprotonation enthalpy (kJ/mol)
NC(=O)[C-](O)C(=O)CF,C,1409.7
[NH-]C(=O)C(O)C(=O)CF,N,1440.8
NC(=O)C(O)C(=O)[CH-]F,C,1448.3
NC(=O)C([O-])C(=O)CF,O,1476.7

O=C1CCC(F)CC1:

ion formed,atom,deprotonation enthalpy (kJ/mol)
O=C1[CH-]CC(F)CC1,C,1518.2

C#CCN(C)C=O:

ion formed,atom,deprotonation enthalpy (kJ/mol)
[C-]#CCN(C)C=O,C,1539.9

CC(=O)CC=CN=[N+]=[N-]:

ion formed,atom,deprotonation enthalpy (kJ/mol)
CC(=O)[CH-]C=CN=[N+]=[N-],C,1446.3
[CH2-]C(=O)CC=CN=[N+]=[N-],C,1511.7

CC(=O)CC(C)C=O:

ion formed,atom,deprotonation enthalpy (kJ/mol)
CC(=O)C[C-](C)C=O,C,1480.3
CC(=O)[CH-]C(C)C=O,C,1488.1
[CH2-]C(=O)CC(C)C=O,C,1502.4

CC(=O)OCCS:

ion formed,atom,deprotonation enthalpy (kJ/mol)
CC(=O)OCC[S-],S,1458.5
[CH2-]C(=O)OCCS,C,1532.3